Isomers, computed (isolated molecules, 298.15 K, ±0.9 kJ/mol):

**C18H26N2O2**

| isomer | ΔH relative to the lowest isomer listed (kJ/mol) |
| --- | --- |
| CC(C)(C)[C@@H]1CCCc2c(O)cc3c(c21)CC[C@@H](C(N)=O)N3 | 0 |
| CC(C)(C)[C@@H]1CCCc2c(O)cc3c(c21)CC[C@H](C(N)=O)N3 | 5 |

**C7H7NO3**

| isomer | ΔH relative to the lowest isomer listed (kJ/mol) |
| --- | --- |
| C#C[C@@H]1NC(=O)[C@@H]1CC(=O)O | 0 |
| C#C[C@@H]1NC(=O)[C@H]1CC(=O)O | 4 |

**C5H6F2O2**

| isomer | ΔH relative to the lowest isomer listed (kJ/mol) |
| --- | --- |
| O=C(/C=C(\O)F)CCF | 0 |
| O=C(/C=C(/O)F)CCF | 55 |